# Computed electron affinities of radicals (isolated molecules, 298.15 K, ±2 kJ/mol)

radical	anion	electron affinity (kJ/mol)
N[CH]C(=O)OCC1CC1	N[CH-]C(=O)OCC1CC1	101
[NH]CC(=O)OCC1CC1	[NH-]CC(=O)OCC1CC1	110
[O]C(C=CC(=O)S)Cc1ccccc1	O=C(S)C=CC([O-])Cc1ccccc1	277
O=C([S])C=CC(O)Cc1ccccc1	O=C([S-])C=CC(O)Cc1ccccc1	323